Electron affinities of radicals, computed (isolated molecules, 298.15 K, ±0.02 eV):

radical: anion; electron affinity (eV)
CC(C)c1cc([NH])no1: CC(C)c1cc([NH-])no1; 1.854
CC(C)c1cc([O])on1: CC(C)c1cc([O-])on1; 2.641
[CH2]S(=O)(=O)c1cc(C(C)C)on1: [CH2-]S(=O)(=O)c1cc(C(C)C)on1; 2.558
CC(C)c1cc([S])no1: CC(C)c1cc([S-])no1; 2.670
CC(C)c1cc([S])on1: CC(C)c1cc([S-])on1; 2.790